Calculated conformers (isolated molecules, atoms numbered as in the SMILES, hydrogens last, ±0.4 kJ/mol)

CC(C)(C)CNC(=O)NCN:

{"conformer": "1", "shape": "C1-C2-C5-N6 -179°; C2-C5-N6-C7 95°; C5-N6-C7-O8 9°; N6-C7-N9-C10 -169°; C7-N9-C10-N11 64°", "relative_energy_kj_per_mol": 0.00}
{"conformer": "2", "shape": "C1-C2-C5-N6 -179°; C2-C5-N6-C7 105°; C5-N6-C7-O8 -3°; N6-C7-N9-C10 27°; C7-N9-C10-N11 -76°; hydrogen bond N6-H···N11 2.10 Å", "relative_energy_kj_per_mol": 0.20}
{"conformer": "3", "shape": "C1-C2-C5-N6 -61°; C2-C5-N6-C7 96°; C5-N6-C7-O8 8°; N6-C7-N9-C10 -169°; C7-N9-C10-N11 -76°", "relative_energy_kj_per_mol": 1.79}
{"conformer": "4", "shape": "C1-C2-C5-N6 180°; C2-C5-N6-C7 107°; C5-N6-C7-O8 -7°; N6-C7-N9-C10 170°; C7-N9-C10-N11 75°", "relative_energy_kj_per_mol": 2.39}
{"conformer": "5", "shape": "C1-C2-C5-N6 -60°; C2-C5-N6-C7 96°; C5-N6-C7-O8 8°; N6-C7-N9-C10 -168°; C7-N9-C10-N11 -176°", "relative_energy_kj_per_mol": 10.04}

CCO[C@@H]1NC[C@@H](C(=O)[C@@H]2SCCC[C@@H]2C(=O)C[N+](=O)[O-])N1:

{"conformer": "1", "shape": "C1-C2-O3-C4 179°; C2-O3-C4-N5 -177°; C6-C7-C8-O9 100°; C7-C8-C10-S11 -77°; C14-C15-C16-O17 -145°; C8 on C10 axial; C16 on C15 equatorial; hydrogen bond N22-H···O9 2.15 Å", "relative_energy_kj_per_mol": 0.00}
{"conformer": "2", "shape": "C1-C2-O3-C4 81°; C2-O3-C4-N5 -178°; C6-C7-C8-O9 104°; C7-C8-C10-S11 -78°; C14-C15-C16-O17 -151°; C8 on C10 axial; C16 on C15 equatorial; hydrogen bond N22-H···O9 2.14 Å", "relative_energy_kj_per_mol": 1.99}
{"conformer": "3", "shape": "C1-C2-O3-C4 -85°; C2-O3-C4-N5 -81°; C6-C7-C8-O9 106°; C7-C8-C10-S11 -102°; C14-C15-C16-O17 141°; C8 on C10 axial; C16 on C15 equatorial", "relative_energy_kj_per_mol": 7.78}
{"conformer": "4", "shape": "C1-C2-O3-C4 104°; C2-O3-C4-N5 -66°; C6-C7-C8-O9 -94°; C7-C8-C10-S11 -69°; C14-C15-C16-O17 -68°; C8 on C10 equatorial; C16 on C15 axial", "relative_energy_kj_per_mol": 12.25}
{"conformer": "5", "shape": "C1-C2-O3-C4 179°; C2-O3-C4-N5 -171°; C6-C7-C8-O9 -72°; C7-C8-C10-S11 -68°; C14-C15-C16-O17 -66°; C8 on C10 equatorial; C16 on C15 axial", "relative_energy_kj_per_mol": 18.40}

CCO[C@@H]1NC[C@H](C(=O)[C@@H]2SCCC[C@@H]2C(=O)C[N+](=O)[O-])N1:

{"conformer": "1", "shape": "C1-C2-O3-C4 72°; C2-O3-C4-N5 -100°; C6-C7-C8-O9 -108°; C7-C8-C10-S11 -96°; C14-C15-C16-O17 -121°; C8 on C10 axial; C16 on C15 equatorial", "relative_energy_kj_per_mol": 0.00}
{"conformer": "2", "shape": "C1-C2-O3-C4 -84°; C2-O3-C4-N5 -74°; C6-C7-C8-O9 -101°; C7-C8-C10-S11 -39°; C14-C15-C16-O17 16°; C8 on C10 equatorial; C16 on C15 axial; hydrogen bond N22-H···O9 2.20 Å", "relative_energy_kj_per_mol": 7.46}
{"conformer": "3", "shape": "C1-C2-O3-C4 -179°; C2-O3-C4-N5 -75°; C6-C7-C8-O9 4°; C7-C8-C10-S11 -84°; C14-C15-C16-O17 -133°; C8 on C10 axial; C16 on C15 equatorial; hydrogen bond N22-H···O17 2.23 Å", "relative_energy_kj_per_mol": 13.09}
{"conformer": "4", "shape": "C1-C2-O3-C4 -77°; C2-O3-C4-N5 -154°; C6-C7-C8-O9 137°; C7-C8-C10-S11 -59°; C14-C15-C16-O17 -173°; C8 on C10 axial; C16 on C15 equatorial", "relative_energy_kj_per_mol": 21.70}

COC(=O)c1cccc(NCC(=O)O)c1:

{"conformer": "1", "shape": "C1-O2-C3-O4 0°; O2-C3-C5-C6 0°; C8-C9-N10-C11 165°; C9-N10-C11-C12 -164°; N10-C11-C12-O13 11°", "relative_energy_kj_per_mol": 0.00}
{"conformer": "2", "shape": "C1-O2-C3-O4 0°; O2-C3-C5-C6 -180°; C8-C9-N10-C11 164°; C9-N10-C11-C12 -163°; N10-C11-C12-O13 10°", "relative_energy_kj_per_mol": 1.52}
{"conformer": "3", "shape": "C1-O2-C3-O4 0°; O2-C3-C5-C6 2°; C8-C9-N10-C11 20°; C9-N10-C11-C12 162°; N10-C11-C12-O13 -10°", "relative_energy_kj_per_mol": 1.99}
{"conformer": "4", "shape": "C1-O2-C3-O4 0°; O2-C3-C5-C6 -177°; C8-C9-N10-C11 19°; C9-N10-C11-C12 164°; N10-C11-C12-O13 -11°", "relative_energy_kj_per_mol": 2.42}
{"conformer": "5", "shape": "C1-O2-C3-O4 0°; O2-C3-C5-C6 0°; C8-C9-N10-C11 -164°; C9-N10-C11-C12 65°; N10-C11-C12-O13 18°", "relative_energy_kj_per_mol": 4.17}

Cc1cccc(N(C)c2nc(C(F)(F)F)cs2)c1F:

{"conformer": "1", "shape": "C5-C6-N7-C8 124°; C6-N7-C9-N10 -177°; N10-C11-C12-F13 61°", "relative_energy_kj_per_mol": 0.00}
{"conformer": "2", "shape": "C5-C6-N7-C8 101°; C6-N7-C9-N10 -165°; N10-C11-C12-F13 59°", "relative_energy_kj_per_mol": 0.15}
{"conformer": "3", "shape": "C5-C6-N7-C8 110°; C6-N7-C9-N10 167°; N10-C11-C12-F13 180°", "relative_energy_kj_per_mol": 0.93}
{"conformer": "4", "shape": "C5-C6-N7-C8 49°; C6-N7-C9-N10 173°; N10-C11-C12-F13 179°", "relative_energy_kj_per_mol": 2.41}
{"conformer": "5", "shape": "C5-C6-N7-C8 129°; C6-N7-C9-N10 1°; N10-C11-C12-F13 179°", "relative_energy_kj_per_mol": 5.73}

O=C(Cl)/C=C\[C@@H](O)CF:

{"conformer": "1", "shape": "O1-C2-C4-C5 12°; C4-C5-C6-O7 157°; C5-C6-O7-H13 172°; C5-C6-C8-F9 -174°", "relative_energy_kj_per_mol": 0.00}
{"conformer": "2", "shape": "O1-C2-C4-C5 -15°; C4-C5-C6-O7 69°; C5-C6-O7-H13 -74°; C5-C6-C8-F9 56°; hydrogen bond O7-H···O1 2.02 Å", "relative_energy_kj_per_mol": 3.49}
{"conformer": "3", "shape": "O1-C2-C4-C5 -18°; C4-C5-C6-O7 76°; C5-C6-O7-H13 -72°; C5-C6-C8-F9 -53°; hydrogen bond O7-H···O1 2.11 Å", "relative_energy_kj_per_mol": 6.94}
{"conformer": "4", "shape": "O1-C2-C4-C5 15°; C4-C5-C6-O7 147°; C5-C6-O7-H13 -70°; C5-C6-C8-F9 -51°", "relative_energy_kj_per_mol": 9.26}
{"conformer": "5", "shape": "O1-C2-C4-C5 -8°; C4-C5-C6-O7 -39°; C5-C6-O7-H13 61°; C5-C6-C8-F9 55°; hydrogen bond O7-H···O1 1.85 Å", "relative_energy_kj_per_mol": 9.89}